# Heats of reaction, computed (gas phase, 298.15 K, ±3 kJ/mol)

reaction: type | reaction enthalpy (kJ/mol) | Gibbs energy of reaction (kJ/mol)
Cc1cocc1SCCl + Cl -> CSc1cocc1C + ClCl: reverse of the chlorination of a saturated carbon | 115.4 | 113.4
CSc1c(C)coc1[N+](=O)[O-] + O -> CSc1cocc1C + O[N+](=O)[O-]: reverse of the nitration of the aromatic ring with nitric acid | 102.9 | 96.7
CSc1coc([N+](=O)[O-])c1C + O -> CSc1cocc1C + O[N+](=O)[O-]: reverse of the nitration of the aromatic ring with nitric acid | 111.6 | 106.6
Cc1cocc1S(C)=O + O -> CSc1cocc1C + OO: reverse of the oxidation of the sulfur atom with hydrogen peroxide | 206.6 | 200.2
CSc1cocc1CCl + Cl -> CSc1cocc1C + ClCl: reverse of the chlorination of a saturated carbon | 115.8 | 113.4
CSc1coc(Cl)c1C + Cl -> CSc1cocc1C + ClCl: reverse of the chlorination of the aromatic ring | 115.8 | 115.5
CSc1c(C)coc1Cl + Cl -> CSc1cocc1C + ClCl: reverse of the chlorination of the aromatic ring | 113.1 | 112.2